Relaxed molecules, computed positions (Å). Atoms in the order of the SMILES, hydrogens last

{"atoms": ["O", "C", "C", "C", "C", "C", "N", "O", "C", "C", "C", "C", "C", "C", "H", "H", "H", "H", "H", "H", "H", "H", "H", "H", "H", "H", "H"],
 "positions": [[-3.53, -1.971, -0.508], [-4.097, -1.448, -1.693], [-3.255, -0.315, -2.275], [-1.919, -0.818, -2.72], [-0.759, -0.717, -2.05], [-0.59, -0.049, -0.775], [0.592, 0.009, -0.281], [0.559, 0.68, 0.939], [1.806, 0.829, 1.506], [1.801, 1.412, 2.768], [3.005, 1.623, 3.426], [4.207, 1.251, 2.831], [4.19, 0.668, 1.57], [2.994, 0.451, 0.893], [-2.658, -2.313, -0.723], [-4.233, -2.235, -2.441], [-5.081, -1.075, -1.415], [-3.162, 0.468, -1.525], [-3.784, 0.11, -3.131], [-1.903, -1.356, -3.661], [0.142, -1.145, -2.471], [-1.43, 0.384, -0.242], [0.858, 1.692, 3.216], [3.002, 2.077, 4.406], [5.143, 1.415, 3.344], [5.119, 0.379, 1.099], [2.978, 0.0, -0.085]]}

Bonds of each atom but hydrogen, with their lengths:
O1: C2 1.414, H15 0.961
C2: O1 1.414, C3 1.527, H16 1.094, H17 1.088
C3: C2 1.527, C4 1.495, H18 1.088, H19 1.092
C4: C3 1.495, C5 1.343, H20 1.084
C5: C4 1.343, C6 1.449, H21 1.083
C6: C5 1.449, N7 1.282, H22 1.085
N7: C6 1.282, O8 1.393
O8: N7 1.393, C9 1.378
C9: O8 1.378, C10 1.390, C14 1.389
C10: C9 1.390, C11 1.388, H23 1.081
C11: C10 1.388, C12 1.392, H24 1.080
C12: C11 1.392, C13 1.389, H25 1.080
C13: C12 1.389, C14 1.391, H26 1.081
C14: C9 1.389, C13 1.391, H27 1.077

Double bonds: C4=C5, C6=N7
Aromatic bonds: C9:C10, C9:C14, C10:C11, C11:C12, C12:C13, C13:C14

C4=C5 Z: C3 and C6 on the same side
C6=N7 E: C5 and O8 on opposite sides

SMILES: OCC/C=C\C=N\Oc1ccccc1


{"atoms": ["O", "C", "C", "C", "C", "O", "C", "C", "C", "C", "C", "Cl", "C", "C", "C", "H", "H", "H", "H", "H", "H", "H"],
 "positions": [[-3.829, -1.505, 0.727], [-2.874, -0.799, 1.007], [-2.89, 0.071, 2.2], [-1.832, 0.833, 2.5], [-0.619, 0.854, 1.654], [0.31, 1.587, 1.943], [-0.588, -0.023, 0.442], [0.597, -0.007, -0.435], [0.427, -0.045, -1.821], [1.52, -0.064, -2.677], [2.799, -0.051, -2.136], [4.168, -0.07, -3.191], [2.995, -0.014, -0.762], [1.895, 0.017, 0.084], [-1.662, -0.791, 0.171], [-3.79, 0.051, 2.801], [-1.804, 1.481, 3.364], [-0.571, -0.034, -2.238], [1.387, -0.081, -3.748], [3.997, -0.005, -0.362], [2.049, 0.055, 1.151], [-1.68, -1.461, -0.679]]}

Bonds of each atom but hydrogen, with their lengths:
O1: C2 1.220
C2: O1 1.220, C3 1.477, C15 1.472
C3: C2 1.477, C4 1.338, H16 1.082
C4: C3 1.338, C5 1.479, H17 1.080
C5: C4 1.479, O6 1.218, C7 1.496
O6: C5 1.218
C7: C5 1.496, C8 1.474, C15 1.348
C8: C7 1.474, C9 1.397, C14 1.398
C9: C8 1.397, C10 1.388, H18 1.082
C10: C9 1.388, C11 1.389, H19 1.079
C11: C10 1.389, Cl12 1.728, C13 1.388
Cl12: C11 1.728
C13: C11 1.388, C14 1.388, H20 1.079
C14: C8 1.398, C13 1.388, H21 1.079
C15: C2 1.472, C7 1.348, H22 1.082

Double bonds: O1=C2, C3=C4, C5=O6, C7=C15
Aromatic bonds: C8:C9, C8:C14, C9:C10, C10:C11, C11:C13, C13:C14

SMILES: O=C1C=CC(=O)C(c2ccc(Cl)cc2)=C1


{"atoms": ["C", "C", "C", "C", "C", "S", "C", "C", "O", "H", "H", "H", "H", "H", "H", "H", "H", "H", "H", "H", "H"],
 "positions": [[0.178, -1.442, 1.099], [0.403, -1.277, -0.398], [1.822, -1.673, -0.778], [0.131, 0.164, -0.86], [-1.284, 0.581, -0.582], [-2.552, 0.017, -1.428], [-1.526, 1.551, 0.514], [-0.742, 2.794, 0.576], [-0.489, 1.731, 1.485], [0.388, -2.468, 1.402], [-0.849, -1.214, 1.382], [0.833, -0.776, 1.662], [-0.301, -1.919, -0.935], [2.547, -1.051, -0.251], [2.018, -2.711, -0.51], [1.994, -1.56, -1.849], [0.828, 0.831, -0.349], [0.303, 0.225, -1.935], [-2.533, 1.56, 0.912], [0.034, 2.964, -0.16], [-1.204, 3.674, 1.004]]}

Bonds of each atom but hydrogen, with their lengths:
C1: C2 1.523, H10 1.090, H11 1.089, H12 1.091
C2: C1 1.523, C3 1.521, C4 1.538, H13 1.094
C3: C2 1.521, H14 1.091, H15 1.090, H16 1.091
C4: C2 1.538, C5 1.501, H17 1.092, H18 1.090
C5: C4 1.501, S6 1.625, C7 1.483
S6: C5 1.625
C7: C5 1.483, C8 1.471, O9 1.432, H19 1.083
C8: C7 1.471, O9 1.421, H20 1.083, H21 1.082
O9: C7 1.432, C8 1.421

Double bond: C5=S6

SMILES: CC(C)CC(=S)[C@@H]1CO1


{"atoms": ["O", "C", "C", "Si", "H", "H", "H", "H", "H", "H", "H", "H"],
 "positions": [[0.681, 1.232, 1.027], [-0.636, 0.847, 0.646], [-0.572, -0.607, 0.222], [0.763, -0.914, -1.066], [0.674, 2.159, 1.269], [-0.984, 1.463, -0.188], [-1.328, 0.982, 1.482], [-1.537, -0.907, -0.19], [-0.384, -1.238, 1.092], [0.706, 0.151, -2.089], [0.504, -2.21, -1.728], [2.112, -0.959, -0.48]]}

Bonds of each atom but hydrogen, with their lengths:
O1: C2 1.424, H5 0.958
C2: O1 1.424, C3 1.516, H6 1.094, H7 1.094
C3: C2 1.516, Si4 1.880, H8 1.091, H9 1.091
Si4: C3 1.880, H10 1.478, H11 1.478, H12 1.471

SMILES: OCC[SiH3]


{"atoms": ["C", "C", "C", "O", "C", "C", "O", "C", "C", "O", "H", "H", "H", "H", "H", "H", "H", "H", "H", "H"],
 "positions": [[0.79, -1.771, -2.219], [1.762, -0.899, -2.477], [2.11, 0.268, -1.606], [1.253, 0.413, -0.487], [0.055, 0.981, -0.775], [-0.945, 1.025, 0.1], [-0.796, 0.444, 1.343], [-1.849, 0.549, 2.193], [-1.54, -0.145, 3.483], [-2.872, 1.116, 1.921], [0.176, -1.677, -1.335], [0.593, -2.594, -2.888], [2.372, -1.009, -3.366], [2.111, 1.191, -2.195], [3.112, 0.144, -1.196], [-0.068, 1.424, -1.755], [-1.886, 1.503, -0.107], [-0.596, 0.216, 3.882], [-1.435, -1.213, 3.298], [-2.345, 0.031, 4.188]]}

Bonds of each atom but hydrogen, with their lengths:
C1: C2 1.331, H11 1.080, H12 1.079
C2: C1 1.331, C3 1.497, H13 1.084
C3: C2 1.497, O4 1.417, H14 1.095, H15 1.090
O4: C3 1.417, C5 1.357
C5: O4 1.357, C6 1.329, H16 1.082
C6: C5 1.329, O7 1.380, H17 1.076
O7: C6 1.380, C8 1.357
C8: O7 1.357, C9 1.497, O10 1.201
C9: C8 1.497, H18 1.087, H19 1.089, H20 1.084
O10: C8 1.201

Double bonds: C1=C2, C5=C6, C8=O10

C5=C6 Z: O4 and O7 on the same side

SMILES: C=CCO/C=C\OC(C)=O


{"atoms": ["N", "C", "C", "C", "C", "Cl", "C", "C", "C", "C", "C", "C", "H", "H", "H", "H", "H", "H", "H", "H", "H", "H", "H", "H", "H", "H"],
 "positions": [[0.809, 0.011, -2.74], [1.004, -0.999, -1.704], [-0.119, -0.916, -0.673], [-0.008, -2.071, 0.326], [-1.155, -2.068, 1.313], [-1.031, -3.453, 2.437], [-0.126, 0.434, 0.008], [0.93, 0.829, 0.833], [0.924, 2.075, 1.449], [-0.14, 2.95, 1.248], [-1.195, 2.57, 0.426], [-1.183, 1.322, -0.19], [1.53, -0.064, -3.445], [0.886, 0.936, -2.339], [1.967, -0.919, -1.185], [0.972, -1.98, -2.18], [-1.06, -1.015, -1.22], [-0.005, -3.017, -0.217], [0.935, -2.013, 0.873], [-2.114, -2.16, 0.812], [-1.157, -1.17, 1.924], [1.764, 0.159, 1.0], [1.747, 2.364, 2.086], [-0.146, 3.919, 1.728], [-2.024, 3.243, 0.262], [-2.003, 1.031, -0.833]]}

Bonds of each atom but hydrogen, with their lengths:
N1: C2 1.460, H13 1.011, H14 1.011
C2: N1 1.460, C3 1.527, H15 1.097, H16 1.091
C3: C2 1.527, C4 1.531, C7 1.512, H17 1.093
C4: C3 1.531, C5 1.513, H18 1.091, H19 1.092
C5: C4 1.513, Cl6 1.788, H20 1.086, H21 1.086
Cl6: C5 1.788
C7: C3 1.512, C8 1.397, C12 1.395
C8: C7 1.397, C9 1.390, H22 1.083
C9: C8 1.390, C10 1.392, H23 1.080
C10: C9 1.392, C11 1.390, H24 1.081
C11: C10 1.390, C12 1.392, H25 1.080
C12: C7 1.395, C11 1.392, H26 1.082

Aromatic bonds: C7:C8, C7:C12, C8:C9, C9:C10, C10:C11, C11:C12

C3 [C@@H]: H17, C4, C7 clockwise seen from C2

SMILES: NC[C@@H](CCCl)c1ccccc1


{"atoms": ["N", "C", "C", "N", "C", "C", "O", "C", "O", "O", "H", "H", "H", "H", "H", "H"],
 "positions": [[2.142, -1.058, 2.071], [1.282, -0.486, 1.555], [0.215, 0.237, 0.847], [-0.294, -0.551, -0.257], [0.546, -0.529, -1.393], [-0.014, -0.448, -2.729], [0.634, 0.694, -2.146], [-0.941, 0.599, 1.771], [-2.089, 0.557, 1.428], [-0.514, 1.021, 2.961], [0.638, 1.198, 0.519], [-1.239, -0.25, -0.461], [1.504, -1.006, -1.236], [-1.087, -0.355, -2.84], [0.51, -0.899, -3.563], [-1.294, 1.275, 3.471]]}

Bonds of each atom but hydrogen, with their lengths:
N1: C2 1.155
C2: N1 1.155, C3 1.471
C3: C2 1.471, N4 1.449, C8 1.524, H11 1.100
N4: C3 1.449, C5 1.413, H12 1.013
C5: N4 1.413, C6 1.451, O7 1.439, H13 1.082
C6: C5 1.451, O7 1.437, H14 1.083, H15 1.083
O7: C5 1.439, C6 1.437
C8: C3 1.524, O9 1.199, O10 1.333
O9: C8 1.199
O10: C8 1.333, H16 0.966

Double bond: C8=O9
Triple bond: N1#C2

C3 [C@@H]: H11, N4, C8 clockwise seen from C2

SMILES: N#C[C@@H](N[C@H]1CO1)C(=O)O


{"atoms": ["N", "C", "C", "C", "C", "C", "C", "C", "C", "O", "C", "C", "Cl", "C", "C", "H", "H", "H", "H", "H", "H", "H", "H", "H", "H"],
 "positions": [[-3.95, 3.483, -4.1], [-3.258, 2.799, -3.471], [-2.4, 1.953, -2.695], [-2.008, 2.348, -1.411], [-1.178, 1.532, -0.664], [-0.723, 0.311, -1.177], [0.154, -0.587, -0.427], [0.636, -0.396, 0.809], [1.514, -1.416, 1.435], [1.838, -2.437, 0.86], [1.982, -1.115, 2.839], [2.847, -2.223, 3.392], [3.379, -1.821, 5.048], [-1.124, -0.069, -2.461], [-1.957, 0.739, -3.22], [-2.356, 3.29, -1.014], [-0.883, 1.851, 0.326], [0.443, -1.507, -0.925], [0.405, 0.488, 1.39], [2.527, -0.168, 2.83], [1.108, -0.955, 3.474], [2.305, -3.161, 3.446], [3.738, -2.371, 2.792], [-0.778, -1.01, -2.865], [-2.264, 0.439, -4.21]]}

Bonds of each atom but hydrogen, with their lengths:
N1: C2 1.159
C2: N1 1.159, C3 1.433
C3: C2 1.433, C4 1.399, C15 1.395
C4: C3 1.399, C5 1.383, H16 1.080
C5: C4 1.383, C6 1.400, H17 1.081
C6: C5 1.400, C7 1.462, C14 1.398
C7: C6 1.462, C8 1.340, H18 1.085
C8: C7 1.340, C9 1.484, H19 1.083
C9: C8 1.484, O10 1.216, C11 1.510
O10: C9 1.216
C11: C9 1.510, C12 1.511, H20 1.093, H21 1.092
C12: C11 1.511, Cl13 1.785, H22 1.085, H23 1.084
Cl13: C12 1.785
C14: C6 1.398, C15 1.387, H24 1.081
C15: C3 1.395, C14 1.387, H25 1.079

Double bonds: C7=C8, C9=O10
Triple bond: N1#C2
Aromatic bonds: C3:C4, C3:C15, C4:C5, C5:C6, C6:C14, C14:C15

C7=C8 E: C6 and C9 on opposite sides

SMILES: N#Cc1ccc(/C=C/C(=O)CCCl)cc1